Bond dissociation enthalpies, calculated (isolated molecules, 298.15 K, from a machine-learned potential, ±0.6 kcal/mol):

COCNC(=O)C(CS(C)(=O)=O)C(=O)O:

bond: radicals formed, bond dissociation enthalpy (kcal/mol)
C-S: [CH2]C(C(=O)O)C(=O)NCOC + C[S](=O)=O, 75.0
C-S: COCNC(=O)C(C[S](=O)=O)C(=O)O + [CH3], 75.5
C-O: C[O] + [CH2]NC(=O)C(CS(C)(=O)=O)C(=O)O, 81.9
C-C: COCN[C]=O + CS(=O)(=O)C[CH]C(=O)O, 82.0
C-O: [CH3] + CS(=O)(=O)CC(C(=O)O)C(=O)NC[O], 84.9
C-C: COCNC(=O)[CH]C(=O)O + [CH2]S(C)(=O)=O, 86.7
C-H: COCNC(=O)[C](CS(C)(=O)=O)C(=O)O + [H], 87.4
C-C: COCNC(=O)[CH]CS(C)(=O)=O + O=[C]O, 88.8
C-H: CO[CH]NC(=O)C(CS(C)(=O)=O)C(=O)O + [H], 95.7
C-H: [CH2]OCNC(=O)C(CS(C)(=O)=O)C(=O)O + [H], 96.7
C-H: COCNC(=O)C([CH]S(C)(=O)=O)C(=O)O + [H], 100.1
C-N: [CH2]OC + CS(=O)(=O)CC(C([NH])=O)C(=O)O, 101.1
C-N: COC[NH] + CS(=O)(=O)CC([C]=O)C(=O)O, 103.3
C-H: [CH2]S(=O)(=O)CC(C(=O)O)C(=O)NCOC + [H], 104.2
C-O: COCNC(=O)C([C]=O)CS(C)(=O)=O + [OH], 112.1
N-H: COC[N]C(=O)C(CS(C)(=O)=O)C(=O)O + [H], 114.7
O-H: COCNC(=O)C(CS(C)(=O)=O)C([O])=O + [H], 115.8

CCc1cc(C(C)C)nc(CO)n1:

C-C: C[CH]c1cc(CC)nc(CO)n1 + [CH3], 77.8
C-C: [CH3] + [CH2]c1cc(C(C)C)nc(CO)n1, 80.1
C-H: CCc1cc(C(C)C)nc([CH]O)n1 + [H], 80.7
C-H: CCc1cc([C](C)C)nc(CO)n1 + [H], 86.5
C-O: [CH2]c1nc(CC)cc(C(C)C)n1 + [OH], 86.7
C-H: C[CH]c1cc(C(C)C)nc(CO)n1 + [H], 88.3
C-C: CCc1c[c]nc(CO)n1 + C[CH]C, 98.7
C-C: [CH2]C + CC(C)c1c[c]nc(CO)n1, 99.6
C-C: CCc1cc(C(C)C)n[c]n1 + [CH2]O, 99.8
C-H: [CH2]Cc1cc(C(C)C)nc(CO)n1 + [H], 102.1
C-H: [CH2]C(C)c1cc(CC)nc(CO)n1 + [H], 102.4
O-H: CCc1cc(C(C)C)nc(C[O])n1 + [H], 109.4
C-H: CCc1[c]c(C(C)C)nc(CO)n1 + [H], 114.4

CC(=O)NCC(=O)C=CCCc1ccccc1:

C-C: [CH2]C=CC(=O)CNC(C)=O + [CH2]c1ccccc1, 60.7
C-C: [CH2]NC(C)=O + O=[C]C=CCCc1ccccc1, 79.0
C-H: CC(=O)N[CH]C(=O)C=CCCc1ccccc1 + [H], 80.9
C-H: CC(=O)NCC(=O)C=C[CH]Cc1ccccc1 + [H], 83.6
C-C: [CH3] + O=[C]NCC(=O)C=CCCc1ccccc1, 88.9
C-H: CC(=O)NCC(=O)C=CC[CH]c1ccccc1 + [H], 89.6
C-N: CC([NH])=O + [CH2]C(=O)C=CCCc1ccccc1, 92.6
C-N: C[C]=O + [NH]CC(=O)C=CCCc1ccccc1, 97.6
C-H: [CH2]C(=O)NCC(=O)C=CCCc1ccccc1 + [H], 98.3
C-C: CC(=O)NC[C]=O + [CH]=CCCc1ccccc1, 100.3
C-C: [CH]=CC(=O)CNC(C)=O + [CH2]Cc1ccccc1, 103.2
C-C: [CH2]CC=CC(=O)CNC(C)=O + [c]1ccccc1, 103.7
C-H: CC(=O)NCC(=O)C=[C]CCc1ccccc1 + [H], 106.5
C-H: CC(=O)NCC(=O)[C]=CCCc1ccccc1 + [H], 107.5
N-H: CC(=O)[N]CC(=O)C=CCCc1ccccc1 + [H], 108.9
C-H: CC(=O)NCC(=O)C=CCCc1[c]cccc1 + [H], 112.5
C-H: CC(=O)NCC(=O)C=CCCc1c[c]ccc1 + [H], 112.7
C-H: CC(=O)NCC(=O)C=CCCc1cc[c]cc1 + [H], 113.0

CC(=O)OCS(=O)(=O)NCC(C)(C)C:

C-S: [CH2]OC(C)=O + CC(C)(C)CN[S](=O)=O, 70.4
N-S: CC(=O)OC[S](=O)=O + CC(C)(C)C[NH], 75.4
C-C: [CH2]NS(=O)(=O)COC(C)=O + C[C](C)C, 83.4
C-O: CC([O])=O + [CH2]S(=O)(=O)NCC(C)(C)C, 87.4
C-C: C[C](C)CNS(=O)(=O)COC(C)=O + [CH3], 88.7
C-N: CC(=O)OCS([NH])(=O)=O + [CH2]C(C)(C)C, 93.1
C-H: CC(=O)OCS(=O)(=O)N[CH]C(C)(C)C + [H], 95.3
C-C: [CH3] + CC(C)(C)CNS(=O)(=O)CO[C]=O, 96.4
C-H: [CH2]C(=O)OCS(=O)(=O)NCC(C)(C)C + [H], 98.8
C-H: CC(=O)O[CH]S(=O)(=O)NCC(C)(C)C + [H], 99.3
C-O: C[C]=O + CC(C)(C)CNS(=O)(=O)C[O], 100.4
N-H: CC(=O)OCS(=O)(=O)[N]CC(C)(C)C + [H], 101.4
C-H: [CH2]C(C)(C)CNS(=O)(=O)COC(C)=O + [H], 102.7

NS(=O)(=O)c1ncc(F)c(OC(F)(F)F)n1:

C-S: N[S](=O)=O + Fc1cn[c]nc1OC(F)(F)F, 76.6
N-S: [NH2] + O=[S](=O)c1ncc(F)c(OC(F)(F)F)n1, 79.8
C-O: NS(=O)(=O)c1ncc(F)c([O])n1 + F[C](F)F, 87.5
C-O: NS(=O)(=O)c1n[c]c(F)cn1 + [O]C(F)(F)F, 107.3
N-H: [NH]S(=O)(=O)c1ncc(F)c(OC(F)(F)F)n1 + [H], 108.1
C-H: NS(=O)(=O)c1n[c]c(F)c(OC(F)(F)F)n1 + [H], 110.6
C-F: NS(=O)(=O)c1nc[c]c(OC(F)(F)F)n1 + [F], 123.7
C-F: NS(=O)(=O)c1ncc(F)c(O[C](F)F)n1 + [F], 126.5